Computed conformers of O=C(OCS)c1cc(Cl)n(C(F)(F)F)c1CCO (gas phase, atoms numbered as in the SMILES, hydrogens last, ±0.1 kcal/mol)

{"conformer": "1", "shape": "O1-C2-O3-C4 -1°; C2-O3-C4-S5 -78°; O3-C4-S5-H21 80°; O1-C2-C6-C7 -167°; C8-N10-C11-F12 176°; hydrogen bond O18-H···O1 2.04 Å", "delta_e_kcal_per_mol": 0.00}
{"conformer": "2", "shape": "O1-C2-O3-C4 8°; C2-O3-C4-S5 81°; O3-C4-S5-H21 -76°; O1-C2-C6-C7 16°; C8-N10-C11-F12 64°", "delta_e_kcal_per_mol": 2.00}
{"conformer": "3", "shape": "O1-C2-O3-C4 2°; C2-O3-C4-S5 168°; O3-C4-S5-H21 74°; O1-C2-C6-C7 -166°; C8-N10-C11-F12 57°; hydrogen bond O18-H···O1 2.03 Å", "delta_e_kcal_per_mol": 2.05}
{"conformer": "4", "shape": "O1-C2-O3-C4 1°; C2-O3-C4-S5 77°; O3-C4-S5-H21 -79°; O1-C2-C6-C7 -174°; C8-N10-C11-F12 176°", "delta_e_kcal_per_mol": 2.44}
{"conformer": "5", "shape": "O1-C2-O3-C4 1°; C2-O3-C4-S5 -175°; O3-C4-S5-H21 -74°; O1-C2-C6-C7 -173°; C8-N10-C11-F12 -56°", "delta_e_kcal_per_mol": 3.87}